# Conformers (computed, isolated molecules, atoms numbered as in the SMILES, hydrogens last, from a machine-learned potential, ±0.1 kcal/mol)

## NC(=O)c1cccnc1Cc1ccccc1

conformer: shape | energy above the lowest (kcal/mol)
1: H17-N1-C2-O3 160°; N1-C2-C4-C5 -46°; N8-C9-C10-C11 107°; C9-C10-C11-C12 115° | 0.00
2: H17-N1-C2-O3 -6°; N1-C2-C4-C5 -146°; N8-C9-C10-C11 92°; C9-C10-C11-C12 145° | 0.04
3: H17-N1-C2-O3 -6°; N1-C2-C4-C5 -144°; N8-C9-C10-C11 90°; C9-C10-C11-C12 -40° | 0.05
4: H17-N1-C2-O3 -7°; N1-C2-C4-C5 41°; N8-C9-C10-C11 72°; C9-C10-C11-C12 -86° | 1.34
5: H17-N1-C2-O3 -8°; N1-C2-C4-C5 38°; N8-C9-C10-C11 77°; C9-C10-C11-C12 108° | 1.48

## NC(=O)c1ncccc1C1CC1

1: H13-N1-C2-O3 170°; N1-C2-C4-N5 12°; C8-C9-C10-C11 -26° | 0.00
2: H13-N1-C2-O3 -164°; N1-C2-C4-N5 -26°; C8-C9-C10-C11 151° | 3.49

## NC(=O)c1ncccc1Cc1ccccc1

1: H17-N1-C2-O3 1°; N1-C2-C4-N5 1°; C8-C9-C10-C11 0°; C9-C10-C11-C12 89° | 0.00
2: H17-N1-C2-O3 171°; N1-C2-C4-N5 13°; C8-C9-C10-C11 76°; C9-C10-C11-C12 -105° | 0.14
3: H17-N1-C2-O3 -172°; N1-C2-C4-N5 -11°; C8-C9-C10-C11 99°; C9-C10-C11-C12 118° | 0.16
4: H17-N1-C2-O3 -6°; N1-C2-C4-N5 -12°; C8-C9-C10-C11 102°; C9-C10-C11-C12 -56° | 0.18

## NCc1cccnc1F

1: H10-N1-C2-C3 -54°; N1-C2-C3-C4 108° | 0.00
2: H10-N1-C2-C3 -74°; N1-C2-C3-C4 -13° | 0.14

## NCc1cccnc1O

1: H10-N1-C2-C3 -56°; N1-C2-C3-C4 112°; N7-C8-O9-H17 1° | 0.00
2: H10-N1-C2-C3 -172°; N1-C2-C3-C4 -137°; N7-C8-O9-H17 163°; hydrogen bond O9-H···N1 1.85 Å | 0.27
3: H10-N1-C2-C3 -73°; N1-C2-C3-C4 -10°; N7-C8-O9-H17 0° | 0.58
4: H10-N1-C2-C3 59°; N1-C2-C3-C4 1°; N7-C8-O9-H17 0° | 1.04
5: H10-N1-C2-C3 61°; N1-C2-C3-C4 -102°; N7-C8-O9-H17 -170° | 6.72

## NCc1cccnc1S

1: H10-N1-C2-C3 -62°; N1-C2-C3-C4 -102°; N7-C8-S9-H17 2° | 0.00
2: H10-N1-C2-C3 72°; N1-C2-C3-C4 11°; N7-C8-S9-H17 -1° | 0.09
3: H10-N1-C2-C3 174°; N1-C2-C3-C4 116°; N7-C8-S9-H17 16° | 1.06
4: H10-N1-C2-C3 -62°; N1-C2-C3-C4 106°; N7-C8-S9-H17 169° | 2.07